**Bonds broken and formed (computed, isolated molecules, 298.15 K, bond dissociation enthalpies in kJ/mol, ±2 kJ/mol)**

CCc1ncc(C=O)cn1 + hydrogen peroxide, OO → water, O + CCc1ncc(C(=O)O)cn1
Broken: H-C in CCc1ncc(C=O)cn1 380.1, O-O in hydrogen peroxide, OO 209.5
Formed: H-O in water, O 496.4, C-O in CCc1ncc(C(=O)O)cn1 460.4
ΔH = 589.6 - 956.8 = -367.2 kJ/mol